# Reaction enthalpies from bond strengths, calculated (isolated molecules, 298.15 K, bond dissociation enthalpies in kcal/mol, machine-learned potential, ±0.5 kcal/mol)

CC(=O)OC1CC(CN)OC1=O + chloromethane (CCl) → ethylamine (CCN) + CC(=O)OC1CC(Cl)OC1=O
Broken: C-C in CC(=O)OC1CC(CN)OC1=O 84.3, C-Cl in chloromethane (CCl) 83.6
Formed: C-C in ethylamine (CCN) 82.5, C-Cl in CC(=O)OC1CC(Cl)OC1=O 82.9
ΔH = 167.9 - 165.4 = 2.5 kcal/mol

CC(=O)OCC=CCO + hydrogen fluoride (F) → CC(=O)OCF + allyl alcohol (C=CCO)
Broken: C-C in CC(=O)OCC=CCO 101.3, F-H in hydrogen fluoride (F) 136.3
Formed: C-F in CC(=O)OCF 115.0, C-H in allyl alcohol (C=CCO) 111.2
ΔH = 237.6 - 226.2 = 11.4 kcal/mol

NNc1occ2nc(C=Cc3ccccc3C=O)nc([N+](=O)[O-])c12 + chlorine (ClCl) → hydrogen chloride (Cl) + NNc1occ2nc(C=Cc3c(Cl)cccc3C=O)nc([N+](=O)[O-])c12
Broken: H-C in NNc1occ2nc(C=Cc3ccccc3C=O)nc([N+](=O)[O-])c12 112.5, Cl-Cl in chlorine (ClCl) 57.8
Formed: H-Cl in hydrogen chloride (Cl) 103.0, C-Cl in NNc1occ2nc(C=Cc3c(Cl)cccc3C=O)nc([N+](=O)[O-])c12 95.2
ΔH = 170.3 - 198.2 = -27.9 kcal/mol

CCC=CC(=O)CCC + hydrogen peroxide (OO) → CCC=CC(=O)CCCO + water (O)
Broken: C-H in CCC=CC(=O)CCC 101.4, O-O in hydrogen peroxide (OO) 50.1
Formed: C-O in CCC=CC(=O)CCCO 95.8, H-O in water (O) 118.6
ΔH = 151.5 - 214.4 = -62.9 kcal/mol

O=P(O)(O)OC(Br)CO + chlorine (ClCl) → O=P(O)(O)OC(Cl)Br + OCCl
Broken: C-C in O=P(O)(O)OC(Br)CO 92.0, Cl-Cl in chlorine (ClCl) 57.8
Formed: C-Cl in O=P(O)(O)OC(Cl)Br 80.1, C-Cl in OCCl 83.2
ΔH = 149.8 - 163.3 = -13.5 kcal/mol